**Computed deprotonation enthalpies of CCOc1ccc2noc(C(=O)OB(O)O)c2c1B(O)O (gas phase, 298.15 K, ±0.03 eV)**

{"ion_formed": "CCOc1ccc2noc(C(=O)OB([O-])O)c2c1B(O)O", "atom": "O", "deprotonation_enthalpy_ev": 14.379}
{"ion_formed": "CCOc1ccc2noc(C(=O)OB(O)O)c2c1B([O-])O", "atom": "O", "deprotonation_enthalpy_ev": 14.384}